## Electron affinities of radicals (computed, isolated molecules, 298.15 K, from a machine-learned potential, ±2 kJ/mol)

radical: anion | electron affinity (kJ/mol)
C=Cc1cccc(CCC[NH])c1: C=Cc1cccc(CCC[NH-])c1 | 99
C=Cc1cccc(CC[NH])c1: C=Cc1cccc(CC[NH-])c1 | 101
C=Cc1cccc(CC[N]C(C)=O)c1: C=Cc1cccc(CC[N-]C(C)=O)c1 | 274
[CH2]C(=O)NCCc1cccc(C=C)c1: C=Cc1cccc(CCNC([CH2-])=O)c1 | 172
C=Cc1cccc(C[CH]S(C)(=O)=O)c1: C=Cc1cccc(C[CH-]S(C)(=O)=O)c1 | 206
[CH2]S(=O)(=O)CCc1cccc(C=C)c1: C=Cc1cccc(CCS([CH2-])(=O)=O)c1 | 223
C=Cc1cccc(CC[S])c1: C=Cc1cccc(CC[S-])c1 | 211